## Bond strengths (calculated, isolated molecules, 298.15 K, some bonds left out, ±2 kJ/mol)

### CC1CC(CN)OC1=O

bond	radicals formed	bond dissociation enthalpy (kJ/mol)
C-C	CC1C[CH]OC1=O + [CH2]N	348.8
C-C	[CH3] + NCC1C[CH]C(=O)O1	354.7
C-N	[CH2]C1CC(C)C(=O)O1 + [NH2]	367.4
C-H	C[C]1CC(CN)OC1=O + [H]	377.7
C-H	CC1CC([CH]N)OC1=O + [H]	385.8
C-H	CC1C[C](CN)OC1=O + [H]	406.6
C-H	CC1[CH]C(CN)OC1=O + [H]	417.4
N-H	CC1CC(C[NH])OC1=O + [H]	423.2
C-H	[CH2]C1CC(CN)OC1=O + [H]	429.2

### CC(=O)CCCCCN

bond	radicals formed	bond dissociation enthalpy (kJ/mol)
C-C	[CH2]CCCC(C)=O + [CH2]N	345.2
C-C	C[C]=O + [CH2]CCCCN	354.3
C-C	[CH2]C(C)=O + [CH2]CCCN	355.1
C-C	[CH3] + NCCCCC[C]=O	356.7
C-N	[CH2]CCCCC(C)=O + [NH2]	360.5
C-C	[CH2]CC(C)=O + [CH2]CCN	375.5
C-C	[CH2]CCC(C)=O + [CH2]CN	376.5
C-H	CC(=O)[CH]CCCCN + [H]	384.0
C-H	CC(=O)CCCC[CH]N + [H]	388.6
C-H	[CH2]C(=O)CCCCCN + [H]	406.5
C-H	CC(=O)CC[CH]CCN + [H]	410.9
C-H	CC(=O)C[CH]CCCN + [H]	412.6
C-H	CC(=O)CCC[CH]CN + [H]	416.9
N-H	CC(=O)CCCCC[NH] + [H]	419.9

### C#Cc1cscc1N

bond	radicals formed	bond dissociation enthalpy (kJ/mol)
N-H	C#Cc1cscc1[NH] + [H]	372.3
C-N	C#Cc1[c]csc1 + [NH2]	448.0
C-H	C#Cc1[c]scc1N + [H]	496.7
C-H	C#Cc1cs[c]c1N + [H]	497.1
C-H	[C]#Cc1cscc1N + [H]	528.6
C-C	[C]#C + Nc1[c]csc1	603.5

### CC(C)(C)c1ccc2c(Cl)c[nH]c2c1

bond	radicals formed	bond dissociation enthalpy (kJ/mol)
C-C	[CH3] + C[C](C)c1ccc2c(Cl)c[nH]c2c1	316.3
N-H	CC(C)(C)c1ccc2c(c1)[N]C=C2Cl + [H]	369.5
C-C	C[C](C)C + Clc1c[nH]c2c[c]ccc12	412.6
C-H	[CH2]C(C)(C)c1ccc2c(Cl)c[nH]c2c1 + [H]	426.9
C-Cl	CC(C)(C)c1ccc2[c]c[nH]c2c1 + [Cl]	427.1
C-H	CC(C)(C)c1[c]cc2c(Cl)c[nH]c2c1 + [H]	467.9
C-H	CC(C)(C)c1[c]c2[nH]cc(Cl)c2cc1 + [H]	470.2
C-H	CC(C)(C)c1c[c]c2c(Cl)c[nH]c2c1 + [H]	476.2

### COCNS(=O)(=O)c1cccc(Br)c1

bond	radicals formed	bond dissociation enthalpy (kJ/mol)
N-S	COC[NH] + O=[S](=O)c1cccc(Br)c1	316.5
C-Br	COCNS(=O)(=O)c1c[c]ccc1 + [Br]	345.3
C-O	[CH3] + [O]CNS(=O)(=O)c1cccc(Br)c1	354.6
C-S	COCN[S](=O)=O + Brc1c[c]ccc1	355.0
C-O	C[O] + [CH2]NS(=O)(=O)c1cccc(Br)c1	355.6
C-N	[CH2]OC + [NH]S(=O)(=O)c1cccc(Br)c1	378.9
C-H	CO[CH]NS(=O)(=O)c1cccc(Br)c1 + [H]	397.4
C-H	[CH2]OCNS(=O)(=O)c1cccc(Br)c1 + [H]	406.3
N-H	COC[N]S(=O)(=O)c1cccc(Br)c1 + [H]	433.8
C-H	COCNS(=O)(=O)c1c[c]cc(Br)c1 + [H]	473.9
C-H	COCNS(=O)(=O)c1cc[c]c(Br)c1 + [H]	478.3
C-H	COCNS(=O)(=O)c1[c]c(Br)ccc1 + [H]	483.4
C-H	COCNS(=O)(=O)c1[c]ccc(Br)c1 + [H]	483.5

### CS(=O)(=O)COC(=O)C(N)S(C)(=O)=O

bond	radicals formed	bond dissociation enthalpy (kJ/mol)
C-S	CS(=O)(=O)COC(=O)[CH]N + C[S](=O)=O	215.9
C-S	C[S](=O)=O + [CH2]OC(=O)C(N)S(C)(=O)=O	291.4
C-S	[CH3] + CS(=O)(=O)C(N)C(=O)OC[S](=O)=O	315.9
C-H	CS(=O)(=O)COC(=O)[C](N)S(C)(=O)=O + [H]	338.8
C-C	CS(=O)(=O)CO[C]=O + CS(=O)(=O)[CH]N	353.0
C-N	CS(=O)(=O)[CH]C(=O)OCS(C)(=O)=O + [NH2]	372.8
C-O	[CH2]S(C)(=O)=O + CS(=O)(=O)C(N)C([O])=O	386.8
C-H	CS(=O)(=O)[CH]OC(=O)C(N)S(C)(=O)=O + [H]	429.2
C-H	[CH2]S(=O)(=O)C(N)C(=O)OCS(C)(=O)=O + [H]	430.6
C-O	CS(=O)(=O)C[O] + CS(=O)(=O)C(N)[C]=O	432.5
N-H	CS(=O)(=O)COC(=O)C([NH])S(C)(=O)=O + [H]	435.3
C-H	[CH2]S(=O)(=O)COC(=O)C(N)S(C)(=O)=O + [H]	438.5